# Computed isomers (isolated molecules, 298.15 K, from a machine-learned potential, ±0.013 eV)

## C12H12N2O3

| isomer | enthalpy above the lowest of these (eV) |
| --- | --- |
| Cc1ccc([C@H]2C(=O)NC(=O)[C@H]2C(N)=O)cc1 | 0.135 |
| Cc1ccc([C@H]2C(=O)NC(=O)[C@@H]2C(N)=O)cc1 | 0.000 |

## C12H25BN4O5S2

| isomer | enthalpy above the lowest of these (eV) |
| --- | --- |
| CN[C@]1(/C=N/O)CCC[C@@]2([C@@H](N)S(N)(=O)=O)S[C@H](B(O)O)C[C@@H]2C1 | 0.069 |
| CN[C@]1(/C=N/O)CCC[C@@]2([C@H](N)S(N)(=O)=O)S[C@@H](B(O)O)C[C@@H]2C1 | 0.023 |
| CN[C@]1(/C=N/O)CCC[C@@]2([C@@H](N)S(N)(=O)=O)S[C@@H](B(O)O)C[C@H]2C1 | 0.013 |
| CN[C@]1(/C=N/O)CCC[C@@]2([C@H](N)S(N)(=O)=O)S[C@@H](B(O)O)C[C@H]2C1 | 0.000 |